Distorted molecules, computed positions (Å) and forces (eV/Å, ±0.009). Atoms in the order of the SMILES, hydrogens last

COC(=O)N1CCN=N1

Energy above the relaxed shape: 0.431 eV

C1: at (0.899, -1.414, 2.633); force (-0.009, 0.001, -0.007)
O2: at (0.953, -1.019, 1.256); force (-0.039, 0.023, 0.067)
C3: at (0.015, -0.138, 0.917); force (-0.210, 0.249, 0.418)
O4: at (-0.834, 0.310, 1.650); force (-0.016, -0.020, 0.029)
N5: at (0.123, 0.259, -0.398); force (0.119, -0.353, 1.295)
C6: at (-0.927, 1.027, -1.055); force (0.012, 0.008, -0.214)
C7: at (-0.418, 0.960, -2.491); force (0.357, -0.386, 0.427)
N8: at (0.586, -0.133, -2.483); force (1.419, -1.707, 3.432)
N9: at (0.888, -0.508, -1.207); force (-1.733, 2.227, -5.561)
H10: at (1.696, -2.138, 2.750); force (0.001, 0.000, -0.002)
H11: at (1.062, -0.555, 3.277); force (-0.007, 0.003, 0.003)
H12: at (-0.064, -1.860, 2.862); force (0.004, 0.006, -0.004)
H13: at (-0.973, 2.033, -0.654); force (0.014, -0.019, 0.062)
H14: at (-1.895, 0.544, -0.918); force (0.049, -0.030, 0.045)
H15: at (-1.182, 0.731, -3.227); force (0.013, -0.041, 0.001)
H16: at (0.101, 1.866, -2.800); force (0.025, 0.036, 0.010)

Bond to hydrogen, length, relaxed length, force on H away from its neighbour:
C1–H10 1.083 1.083 0.001
C1–H11 1.086 1.086 0.003
C1–H12 1.086 1.086 -0.007
C6–H13 1.084 1.084 0.005
C6–H14 1.090 1.090 -0.025
C7–H15 1.085 1.085 -0.001
C7–H16 1.089 1.089 0.039

O=[N+]([O-])C[C@H](O)[C@@H](O)CCl

Energy above the relaxed shape: 4.829 eV

O1: at (-0.423, 1.681, -3.219); force (-0.883, -1.127, -5.353)
N2: at (-0.248, 1.624, -2.084); force (1.233, 1.940, 5.074)
O3: at (-0.212, 2.650, -1.396); force (-0.145, 0.296, 1.083)
C4: at (0.073, 0.366, -1.349); force (2.316, -2.563, -7.337)
C5: at (-0.295, 0.306, 0.046); force (6.617, -2.100, 0.604)
O6: at (0.682, 1.104, 0.712); force (-0.226, -0.704, 1.140)
C7: at (0.134, -1.257, 0.500); force (4.256, 11.379, 13.925)
O8: at (1.411, -1.481, 0.569); force (3.876, 0.500, -0.876)
C9: at (-0.470, -1.341, 2.066); force (1.855, 3.702, -4.036)
Cl10: at (-2.148, -1.227, 2.072); force (-2.290, 0.245, 0.193)
H11: at (1.346, 0.209, -1.727); force (-3.713, 0.506, 1.875)
H12: at (-0.396, -0.375, -2.182); force (0.658, 0.994, 2.567)
H13: at (-1.231, 0.598, 0.221); force (-3.823, 0.717, 0.976)
H14: at (0.555, 2.006, 0.452); force (-0.107, 0.786, -0.377)
H15: at (-0.406, -1.599, -0.049); force (-10.101, -9.309, -11.321)
H16: at (1.859, -0.604, 0.692); force (-0.466, -1.051, 0.020)
H17: at (-0.182, -2.232, 2.385); force (1.298, -3.698, 1.754)
H18: at (0.024, -0.493, 2.565); force (-0.355, -0.514, 0.090)

Bond to hydrogen, length, relaxed length, force on H away from its neighbour:
C4–H11 1.337 1.088 -4.124
C4–H12 1.210 1.086 -2.632
C5–H13 0.996 1.093 3.974
O6–H14 0.947 0.962 0.866
C7–H15 0.843 1.091 17.628
O8–H16 0.992 0.964 -1.137
C9–H17 0.989 1.084 4.274
C9–H18 1.101 1.086 -0.514